Reaction energies, calculated (isolated molecules, 298.15 K, ±0.6 kcal/mol)

reaction,type,ΔH (kcal/mol),Gibbs energy of reaction (kcal/mol)
O=C(OCF)C(O)S + methane (C) -> CC(=O)OCF + OCS,exchange of groups with methane,1.7,-1.0
O=C(OCF)C(O)S + chlorine (ClCl) -> O=C(OCF)C(O)(S)Cl + hydrogen chloride (Cl),chlorination of a saturated carbon,-26.9,-25.9